Isomers, calculated (gas phase, 298.15 K)

**C7H8N2O (±1.9 kJ/mol)**

isomer: enthalpy above the lowest of these (kJ/mol)
- c1coc(C2=NNCC2)c1: 0.0
- CC#CCOC(=N)CC#N: 71.4

**C7H11NO2 (±0.8 kJ/mol)**

- N[C@H]1C[C@H](C=O)CCC1=O: 0.0
- N[C@H]1C[C@@H](C=O)CCC1=O: 1.2